**Reaction enthalpies from bond strengths (calculated, gas phase, 298.15 K, bond dissociation enthalpies in kcal/mol, from a machine-learned potential, ±0.6 kcal/mol)**

COC(=O)c1csc(NC(C)=O)n1 + ammonia (N) → methylamine (CN) + COC(=O)c1csc(NC=O)n1
Broken: C-C in COC(=O)c1csc(NC(C)=O)n1 91.1, N-H in ammonia (N) 107.2
Formed: C-N in methylamine (CN) 84.2, C-H in COC(=O)c1csc(NC=O)n1 96.1
ΔH = 198.3 - 180.3 = 18.0 kcal/mol